Enthalpies of isomers (calculated, gas phase, 298.15 K)

C13H22BN3O4S (±1.3 kJ/mol)

| isomer | ΔH relative to the lowest isomer listed (kJ/mol) |
| --- | --- |
| CNC[C@H]1C[C@@H](B(O)O)CC[C@@H]1NS(=O)(=O)c1cccnc1 | 0 |
| CNC[C@H]1C[C@@H](B(O)O)CC[C@H]1NS(=O)(=O)c1cccnc1 | 15 |
| CNC[C@H]1C[C@H](B(O)O)CC[C@@H]1NS(=O)(=O)c1cccnc1 | 16 |
| CNC[C@H]1C[C@H](B(O)O)CC[C@H]1NS(=O)(=O)c1cccnc1 | 21 |

C8H14ClNO2Si (±1 kJ/mol)

| isomer | ΔH relative to the lowest isomer listed (kJ/mol) |
| --- | --- |
| C[Si](C)(C)[C@H]1C(=O)NC(=O)[C@@H]1CCl | 0 |
| C[Si](C)(C)[C@H]1C(=O)NC(=O)[C@H]1CCl | 13 |

C11H14O2 (±2 kJ/mol)

| isomer | ΔH relative to the lowest isomer listed (kJ/mol) |
| --- | --- |
| C=C(C)[C@@H]1C=C[C@H](OC(C)=O)C=C1 | 0 |
| OO[C@H]1CCC[C@H]1c1ccccc1 | 149 |

C6H9Cl2N (±0.8 kJ/mol)

| isomer | ΔH relative to the lowest isomer listed (kJ/mol) |
| --- | --- |
| C=C[C@H](CCl)N/C=C\Cl | 0 |
| C=C[C@H](CCl)N/C=C/Cl | 14 |

C11H10ClFO3 (±3 kJ/mol)

| isomer | ΔH relative to the lowest isomer listed (kJ/mol) |
| --- | --- |
| O=C(CCCl)OC(=O)Cc1ccc(F)cc1 | 0 |
| O=C(CCF)OC(=O)Cc1ccc(Cl)cc1 | 8 |

C7H10N2 (±1.7 kJ/mol)

| isomer | ΔH relative to the lowest isomer listed (kJ/mol) |
| --- | --- |
| N#CC[C@H]1CCC=C1N | 0 |
| N#CC/C=C(\N)C1CC1 | 95 |
| C=CC[C@H]1C[N@]1CC#N | 170 |

C12H15N3O6 (±4 kJ/mol)

| isomer | ΔH relative to the lowest isomer listed (kJ/mol) |
| --- | --- |
| C=C[C@H]1C[C@@H](OC)[C@H](OC(=O)c2nnon2)[C@@H]1COC=O | 0 |
| COC(=O)c1nncnc1C(=O)[C@H](OC)[C@H]1[C@@H](O)[C@@H]1OC | 15 |

C6H10BF2N5O5S (±1.3 kJ/mol)

| isomer | ΔH relative to the lowest isomer listed (kJ/mol) |
| --- | --- |
| C/C(=C/OCOB(O)n1nnc(C(F)F)n1)S(N)(=O)=O | 0 |
| C/C(=C\OCOB(O)n1nnc(C(F)F)n1)S(N)(=O)=O | 2 |